**Reaction thermochemistry (calculated, gas phase, 298.15 K, ±0.6 kcal/mol)**

reaction	reaction enthalpy (kcal/mol)	ΔG (kcal/mol)
[N-]=[N+]=CC(=O)CO + hydrogen ([H][H]) ⇌ [N-]=[N+]=CC(O)CO	-7.1	1.2
[N-]=[N+]=CC(=O)CO + hydrogen cyanide (C#N) ⇌ N#CC(O)(C=[N+]=[N-])CO	-0.6	10.1
[N-]=[N+]=CC(=O)CO + methylamine (CN) ⇌ CN=C(C=[N+]=[N-])CO + water (O)	-0.5	0.7
[N-]=[N+]=CC(=O)CO + methane (C) ⇌ ethanol (CCO) + [N-]=[N+]=CC=O	9.8	7.6
[N-]=[N+]=CC(=O)C[N+](=O)[O-] + hydrogen ([H][H]) ⇌ [N-]=[N+]=CC(O)C[N+](=O)[O-]	-9.0	0.0
[N-]=[N+]=CC(=O)C[N+](=O)[O-] + water (O) ⇌ [N-]=[N+]=CC(O)(O)C[N+](=O)[O-]	0.4	12.3
[N-]=[N+]=CC(=O)C[N+](=O)[O-] + methanol (CO) ⇌ COC(O)(C=[N+]=[N-])C[N+](=O)[O-]	-4.2	8.9
[N-]=[N+]=CC(=O)C[N+](=O)[O-] + hydrogen cyanide (C#N) ⇌ N#CC(O)(C=[N+]=[N-])C[N+](=O)[O-]	0.5	12.0
[N-]=[N+]=CC(=O)C[SiH3] + hydrogen ([H][H]) ⇌ [N-]=[N+]=CC(O)C[SiH3]	-5.0	3.4
[N-]=[N+]=CC(=O)C[SiH3] + methane (C) ⇌ CC[SiH3] + [N-]=[N+]=CC=O	11.3	9.3
[N-]=[N+]=CC(=O)C[SiH3] + water (O) ⇌ O=C(CO)C[SiH3] + nitrogen (N#N)	-51.6	-51.2
[N-]=[N+]=CC(=O)C[SiH3] + hydrogen cyanide (C#N) ⇌ N#CC(O)(C=[N+]=[N-])C[SiH3]	1.3	12.1